# Heats of reaction, computed (isolated molecules, 298.15 K, ±2 kJ/mol)

| reaction | reaction enthalpy (kJ/mol) | Gibbs energy of reaction (kJ/mol) |
| --- | --- | --- |
| Cc1nnco1 + ClCl -> ClCc1nnco1 + Cl | -95 | -94 |
| Cc1nnco1 + O[N+](=O)[O-] -> Cc1nnc([N+](=O)[O-])o1 + O | -68 | -64 |
| Cc1nnco1 + ClCl -> Cc1nnc(Cl)o1 + Cl | -103 | -101 |
| CC(=N)OCC1CO1 + O -> CC(=N)OCC(O)CO | -108 | -59 |
| CC(=N)OCC1CO1 + ClCl -> N=C(CCl)OCC1CO1 + Cl | -109 | -106 |
| CC(=N)OCC1CO1 + ClCl -> CC(=N)OCC1OC1Cl + Cl | -128 | -126 |
| CC(=N)OCC1CO1 + [H][H] -> CC(N)OCC1CO1 | -59 | -21 |
| COCNC(=O)O + ClCl -> O=C(O)NCOCCl + Cl | -130 | -126 |
| COCNC(=O)O + CN -> CNC(=O)NCOC + O | -18 | -15 |
| COCNC(=O)O + ClCl -> COC(Cl)NC(=O)O + Cl | -131 | -129 |
| COCNC(=O)O + O -> COCN + O=C(O)O | 32 | 29 |
| O=C(CF)CCO + [H][H] -> OCCC(O)CF | -71 | -32 |
| O=C(CF)CCO + NO -> OCCC(CF)=NO + O | -45 | -37 |
| O=C(CF)CCO + O -> OCCC(O)(O)CF | -32 | 19 |
| O=C(CF)CCO -> C=CC(=O)CF + O | 45 | -3 |
| C=C(C)C1CC(=O)N1 + [H][H] -> CC(C)C1CC(=O)N1 | -122 | -85 |
| C=C(C)C1CC(=O)N1 + O -> CC(C)(O)C1CC(=O)N1 | -62 | -11 |
| C=C(C)C1CC(=O)N1 + C=CC=C -> CC1(C2CC(=O)N2)CC=CCC1 | -162 | -97 |
| C=C(C)C1CC(=O)N1 + BrBr -> CC(Br)(CBr)C1CC(=O)N1 | -120 | -70 |
| C=CCOCC=CC + Cl -> CC=CCOCC(C)Cl | -78 | -33 |
| C=CCOCC=CC + ClCl -> C=CCOCC=CCCl + Cl | -115 | -113 |
| C=CCOCC=CC + C -> C=CC + C=CCOCC | 15 | 7 |
| C=CCOCC=CC + ClCl -> C=CCOC(Cl)C=CC + Cl | -145 | -142 |